Electron affinities of radicals (calculated, gas phase, 298.15 K, from a machine-learned potential, ±2 kJ/mol)

radical: anion | electron affinity (kJ/mol)
[NH]CC=NCF: [NH-]CC=NCF | 118
[CH2]C(=O)NCOC(=O)c1cccc(C(C)=O)c1: [CH2-]C(=O)NCOC(=O)c1cccc(C(C)=O)c1 | 210
[CH2]C(=O)c1cccc(C(=O)OCNC(C)=O)c1: [CH2-]C(=O)c1cccc(C(=O)OCNC(C)=O)c1 | 224
[N-]=[N+]=Nc1cccc([CH]C=O)c1: [N-]=[N+]=Nc1cccc([CH-]C=O)c1 | 232
[CH2]C(=O)OC(CP(C)C)[N+](=O)[O-]: [CH2-]C(=O)OC(CP(C)C)[N+](=O)[O-] | 239
CSC(O)C=CC(=O)[C]1CCC1: CSC(O)C=CC(=O)[C-]1CCC1 | 242
CC(=O)[N]COC(=O)c1cccc(C(C)=O)c1: CC(=O)[N-]COC(=O)c1cccc(C(C)=O)c1 | 315